**Enthalpies of isomers (computed, isolated molecules, 298.15 K)**

**C12H11FO (±0.6 kcal/mol)**

{"isomer": "C#C[C@H](CC=O)Cc1ccc(F)cc1", "delta_h_relative_to_the_lowest_isomer_listed_kcal_per_mol": 33.1}
{"isomer": "C#CCC[C@H](C=O)c1ccc(F)cc1", "delta_h_relative_to_the_lowest_isomer_listed_kcal_per_mol": 32.5}
{"isomer": "CC#CC[C@H](C=O)c1ccc(F)cc1", "delta_h_relative_to_the_lowest_isomer_listed_kcal_per_mol": 29.7}
{"isomer": "F[C@H](Cc1ccco1)c1ccccc1", "delta_h_relative_to_the_lowest_isomer_listed_kcal_per_mol": 0.0}

**C6H9F3O2 (±0.2 kcal/mol)**

{"isomer": "COC/C=C(/O)CC(F)(F)F", "delta_h_relative_to_the_lowest_isomer_listed_kcal_per_mol": 4.3}
{"isomer": "COC/C=C(\\O)CC(F)(F)F", "delta_h_relative_to_the_lowest_isomer_listed_kcal_per_mol": 0.0}

**C5H6F3NO3 (±0.2 kcal/mol)**

{"isomer": "CO/C=N\\OC(=O)CC(F)(F)F", "delta_h_relative_to_the_lowest_isomer_listed_kcal_per_mol": 3.1}
{"isomer": "CO/C=N/OC(=O)CC(F)(F)F", "delta_h_relative_to_the_lowest_isomer_listed_kcal_per_mol": 0.0}

**C12H10ClN (±0.2 kcal/mol)**

{"isomer": "N#CC/C=C\\C=C/c1ccc(Cl)cc1", "delta_h_relative_to_the_lowest_isomer_listed_kcal_per_mol": 4.6}
{"isomer": "N#CC/C=C/C=C\\c1ccc(Cl)cc1", "delta_h_relative_to_the_lowest_isomer_listed_kcal_per_mol": 2.4}
{"isomer": "N#CC/C=C\\C=C\\c1ccc(Cl)cc1", "delta_h_relative_to_the_lowest_isomer_listed_kcal_per_mol": 2.2}
{"isomer": "N#CC/C=C/C=C/c1ccc(Cl)cc1", "delta_h_relative_to_the_lowest_isomer_listed_kcal_per_mol": 0.0}